Bond strengths, calculated (gas phase, 298.15 K, from a machine-learned potential, ±0.5 kcal/mol)

SCCC(Br)CBr

| bond | radicals formed | bond dissociation enthalpy (kcal/mol) |
| --- | --- | --- |
| C-Br | SCC[CH]CBr + bromine atom, [Br] | 68.3 |
| C-Br | [CH2]C(Br)CCS + bromine atom, [Br] | 68.5 |
| C-S | sulfanyl radical, [SH] + [CH2]CC(Br)CBr | 75.3 |
| C-C | [CH2]S + [CH2]C(Br)CBr | 82.3 |
| S-H | [S]CCC(Br)CBr + hydrogen atom, [H] | 87.2 |
| C-C | [CH2]CS + Br[CH]CBr | 87.6 |
| C-C | SCC[CH]Br + [CH2]Br | 89.2 |
| C-H | S[CH]CC(Br)CBr + hydrogen atom, [H] | 94.3 |
| C-H | SCC[C](Br)CBr + hydrogen atom, [H] | 95.9 |
| C-H | SC[CH]C(Br)CBr + hydrogen atom, [H] | 96.3 |
| C-H | SCCC(Br)[CH]Br + hydrogen atom, [H] | 97.8 |

SCCC(CCl)C1CC1

| bond | radicals formed | bond dissociation enthalpy (kcal/mol) |
| --- | --- | --- |
| C-S | sulfanyl radical, [SH] + [CH2]CC(CCl)C1CC1 | 75.0 |
| C-C | [CH2]S + [CH2]C(CCl)C1CC1 | 84.0 |
| C-C | [CH2]CS + ClC[CH]C1CC1 | 84.7 |
| C-Cl | [CH2]C(CCS)C1CC1 + chlorine atom, [Cl] | 85.5 |
| C-C | SCC[CH]C1CC1 + [CH2]Cl | 86.2 |
| S-H | [S]CCC(CCl)C1CC1 + hydrogen atom, [H] | 86.8 |
| C-H | S[CH]CC(CCl)C1CC1 + hydrogen atom, [H] | 93.7 |
| C-H | SCC[C](CCl)C1CC1 + hydrogen atom, [H] | 95.9 |
| C-C | SCC[CH]CCl + [CH]1CC1 | 97.4 |
| C-H | SCCC([CH]Cl)C1CC1 + hydrogen atom, [H] | 97.8 |
| C-H | SC[CH]C(CCl)C1CC1 + hydrogen atom, [H] | 98.8 |
| C-H | SCCC(CCl)[C]1CC1 + hydrogen atom, [H] | 106.9 |
| C-H | SCCC(CCl)C1[CH]C1 + hydrogen atom, [H] | 109.3 |

C#CC(CN)CN

| bond | radicals formed | bond dissociation enthalpy (kcal/mol) |
| --- | --- | --- |
| C-C | C#C[CH]CN + [CH2]N | 72.2 |
| C-N | C#CC([CH2])CN + amino radical, [NH2] | 86.9 |
| C-H | C#C[C](CN)CN + hydrogen atom, [H] | 88.3 |
| C-H | C#CC([CH]N)CN + hydrogen atom, [H] | 93.6 |
| N-H | C#CC(C[NH])CN + hydrogen atom, [H] | 99.3 |
| C-C | [C]#C + NC[CH]CN | 125.5 |
| C-H | [C]#CC(CN)CN + hydrogen atom, [H] | 132.7 |

C#CCC(C)CN

| bond | radicals formed | bond dissociation enthalpy (kcal/mol) |
| --- | --- | --- |
| C-C | C#C[CH2] + C[CH]CN | 78.5 |
| C-C | C#CC[CH]C + [CH2]N | 82.3 |
| C-N | C#CCC([CH2])C + amino radical, [NH2] | 86.2 |
| C-H | C#C[CH]C(C)CN + hydrogen atom, [H] | 89.3 |
| C-C | C#CC[CH]CN + methyl radical, [CH3] | 90.3 |
| C-H | C#CCC(C)[CH]N + hydrogen atom, [H] | 92.7 |
| C-H | C#CC[C](C)CN + hydrogen atom, [H] | 98.2 |
| N-H | C#CCC(C)C[NH] + hydrogen atom, [H] | 99.1 |
| C-H | C#CCC([CH2])CN + hydrogen atom, [H] | 102.0 |
| C-C | [C]#C + [CH2]C(C)CN | 126.0 |
| C-H | [C]#CCC(C)CN + hydrogen atom, [H] | 132.8 |

C#CCC(CN)CC#CC

| bond | radicals formed | bond dissociation enthalpy (kcal/mol) |
| --- | --- | --- |
| C-C | C#CC[CH]CN + [CH2]C#CC | 79.2 |
| C-C | C#C[CH2] + CC#CC[CH]CN | 79.3 |
| C-C | C#CC[CH]CC#CC + [CH2]N | 84.2 |
| C-N | C#CCC([CH2])CC#CC + amino radical, [NH2] | 86.4 |
| C-H | C#CCC([CH]C#CC)CN + hydrogen atom, [H] | 88.9 |
| C-H | C#C[CH]C(CN)CC#CC + hydrogen atom, [H] | 89.6 |
| C-H | C#CCC(CN)CC#C[CH2] + hydrogen atom, [H] | 90.7 |
| C-H | C#CCC([CH]N)CC#CC + hydrogen atom, [H] | 92.7 |
| N-H | C#CCC(C[NH])CC#CC + hydrogen atom, [H] | 99.4 |
| C-H | C#CC[C](CN)CC#CC + hydrogen atom, [H] | 99.5 |
| C-C | [C]#CCC(CN)CC#C + methyl radical, [CH3] | 124.9 |
| C-C | C#CCC([CH2])CN + [C]#CC | 125.3 |
| C-C | [C]#C + [CH2]C(CN)CC#CC | 126.0 |
| C-H | [C]#CCC(CN)CC#CC + hydrogen atom, [H] | 132.8 |

C#CCC(CN)CS(C)=O

| bond | radicals formed | bond dissociation enthalpy (kcal/mol) |
| --- | --- | --- |
| C-S | C#CCC(CN)C[S]=O + methyl radical, [CH3] | 54.9 |
| C-S | C#CCC([CH2])CN + C[S]=O | 56.3 |
| C-C | C#C[CH2] + CS(=O)C[CH]CN | 75.7 |
| C-C | C#CC[CH]CS(C)=O + [CH2]N | 81.7 |
| C-N | C#CCC([CH2])CS(C)=O + amino radical, [NH2] | 88.1 |
| C-H | C#C[CH]C(CN)CS(C)=O + hydrogen atom, [H] | 89.1 |
| C-C | C#CC[CH]CN + [CH2]S(C)=O | 91.8 |
| C-H | C#CCC([CH]N)CS(C)=O + hydrogen atom, [H] | 92.8 |
| C-H | C#CC[C](CN)CS(C)=O + hydrogen atom, [H] | 96.1 |
| C-H | C#CCC([CH]S(C)=O)CN + hydrogen atom, [H] | 100.0 |
| N-H | C#CCC(C[NH])CS(C)=O + hydrogen atom, [H] | 100.6 |
| C-H | C#CCC(CN)CS([CH2])=O + hydrogen atom, [H] | 101.5 |
| C-C | [C]#C + [CH2]C(CN)CS(C)=O | 125.9 |
| C-H | [C]#CCC(CN)CS(C)=O + hydrogen atom, [H] | 133.3 |

C#CCC(CN)c1ccc([N+](=O)[O-])cc1

| bond | radicals formed | bond dissociation enthalpy (kcal/mol) |
| --- | --- | --- |
| C-C | C#C[CH2] + NC[CH]c1ccc([N+](=O)[O-])cc1 | 66.3 |
| C-C | C#CC[CH]c1ccc([N+](=O)[O-])cc1 + [CH2]N | 71.1 |
| C-N | C#CCC(CN)c1cc[c]cc1 + O=[N+][O-] | 73.9 |
| C-N | C#CCC([CH2])c1ccc([N+](=O)[O-])cc1 + amino radical, [NH2] | 86.4 |
| C-H | C#CC[C](CN)c1ccc([N+](=O)[O-])cc1 + hydrogen atom, [H] | 88.3 |
| C-H | C#C[CH]C(CN)c1ccc([N+](=O)[O-])cc1 + hydrogen atom, [H] | 88.9 |
| C-H | C#CCC([CH]N)c1ccc([N+](=O)[O-])cc1 + hydrogen atom, [H] | 92.0 |
| N-H | C#CCC(C[NH])c1ccc([N+](=O)[O-])cc1 + hydrogen atom, [H] | 100.1 |
| C-C | C#CC[CH]CN + O=[N+]([O-])c1cc[c]cc1 | 103.9 |
| C-H | C#CCC(CN)c1[c]cc([N+](=O)[O-])cc1 + hydrogen atom, [H] | 112.7 |
| C-H | C#CCC(CN)c1c[c]c([N+](=O)[O-])cc1 + hydrogen atom, [H] | 115.5 |
| C-C | [C]#C + [CH2]C(CN)c1ccc([N+](=O)[O-])cc1 | 124.8 |
| C-H | [C]#CCC(CN)c1ccc([N+](=O)[O-])cc1 + hydrogen atom, [H] | 133.5 |

C#CCC(F)CN

| bond | radicals formed | bond dissociation enthalpy (kcal/mol) |
| --- | --- | --- |
| C-C | C#C[CH2] + NC[CH]F | 81.1 |
| C-C | C#CC[CH]F + [CH2]N | 86.4 |
| C-N | C#CCC([CH2])F + amino radical, [NH2] | 87.5 |
| C-H | C#C[CH]C(F)CN + hydrogen atom, [H] | 90.4 |
| C-H | C#CCC(F)[CH]N + hydrogen atom, [H] | 92.4 |
| C-H | C#CC[C](F)CN + hydrogen atom, [H] | 100.3 |
| N-H | C#CCC(F)C[NH] + hydrogen atom, [H] | 100.9 |
| C-F | C#CC[CH]CN + fluorine atom, [F] | 116.2 |
| C-C | [C]#C + [CH2]C(F)CN | 125.9 |
| C-H | [C]#CCC(F)CN + hydrogen atom, [H] | 133.2 |